Geometry, calculated (gas phase, Å, at the energy minimum)

25
C9H13NO2
C 0.25 1.55 -0.27
H -1.33 -3.18 0.14
C 0.64 -0.51 1.14
H -1.76 -1.11 -1.27
H 3.29 1.78 -1.23
O 1.46 0.94 -2.28
H 1.52 -0.80 0.56
H -0.27 -3.08 1.55
C -0.96 0.86 -0.92
H 0.81 -0.86 2.16
C -0.44 -2.70 0.54
H -1.45 -0.92 1.18
H 0.41 -2.99 -0.08
C -0.85 -0.67 -0.86
H -1.03 1.18 -1.96
H -0.02 -0.96 -1.51
H 1.39 1.49 1.56
C -0.59 -1.19 0.55
H -0.35 1.30 1.76
H 0.07 2.62 -0.21
O 2.58 1.88 -0.59
C 1.46 1.40 -1.17
N -3.13 1.66 0.32
C -2.18 1.31 -0.24
C 0.50 1.01 1.14

Structure: C[C@H]1CC[C@@H](C(=O)O)[C@H](C#N)C1

51
C18H27NO4S
H 3.50 5.29 -0.32
H -0.68 -8.49 1.19
C 1.16 0.00 -1.50
H -2.45 1.11 1.28
C -2.45 -2.80 -0.57
H -0.77 2.88 -1.60
C -0.08 0.87 -1.27
C 3.14 3.34 0.50
S 1.10 5.37 -2.09
H 4.16 3.01 0.32
H 0.67 2.78 0.58
H -2.83 -5.28 -0.38
H -0.79 0.58 -2.05
C 0.97 3.12 -0.43
H 0.86 -1.04 -1.55
C 1.58 5.28 0.66
C -1.57 -6.03 0.99
H 2.24 4.71 -2.30
C 0.18 2.37 -1.49
H 2.78 2.89 1.44
H -1.68 2.48 0.48
O 2.36 2.83 -0.58
H -1.89 -8.19 2.45
H -3.26 -3.19 -1.17
H 3.60 5.21 1.43
N -2.09 -5.02 0.24
H 0.70 2.50 -2.44
C -0.39 -1.80 0.97
C -1.10 -0.92 0.16
C -0.74 0.55 0.09
O -2.21 -7.18 0.66
H 0.43 -1.41 1.56
H -0.11 -3.81 1.67
H 0.00 0.72 0.87
C -1.74 -8.32 1.38
H -2.69 1.36 -0.45
C 3.04 4.86 0.57
H -2.33 -9.16 1.02
O -0.69 -5.96 1.81
H 1.17 4.95 1.62
C -0.68 -3.15 1.03
C -1.72 -3.66 0.26
H 1.49 6.37 0.62
C -2.14 -1.45 -0.61
C -1.96 1.43 0.36
H 2.45 0.99 -0.47
H -0.30 4.83 -0.29
H 1.61 0.27 -2.46
H -2.72 -0.81 -1.26
C 0.76 4.64 -0.45
O 2.12 0.08 -0.46

Structure: COC(=O)Nc1ccc([C@H](C)[C@H](CO)C[C@H]2OCCC[C@H]2S)cc1

51
C18H27NO4S
C 0.71 -2.13 1.05
C -2.49 3.26 -1.73
O 6.28 -1.01 1.39
H -1.04 4.80 0.99
H -1.13 -2.86 -2.51
H -0.91 -4.09 -1.26
H -3.78 2.70 1.20
N 4.26 -1.18 0.52
H -1.60 3.12 -2.36
H 3.01 -0.79 -1.71
C -1.68 1.64 -0.22
C 2.36 -1.17 -0.93
C -2.26 4.40 -0.76
H -3.50 -1.59 -2.21
S -2.79 2.76 2.09
H 0.64 -1.18 -2.18
H 6.84 -0.63 3.35
H -0.76 1.63 -0.84
H -1.77 -2.46 0.45
C -2.01 -0.79 -0.86
H 8.13 -0.86 2.14
O -4.11 -1.74 -0.24
H -3.34 3.44 -2.37
H -5.06 -1.72 -0.40
C 2.89 -1.43 0.34
H -2.00 5.30 -1.31
C 5.00 -1.39 1.64
H -2.84 0.20 0.86
C 1.02 -1.39 -1.19
H 2.45 -2.12 2.32
H -0.57 2.37 1.47
H -1.11 -0.02 0.95
H -2.53 -3.49 -1.63
H -0.20 3.97 -0.31
H -3.18 4.60 -0.22
C -1.15 4.04 0.23
H 0.07 -2.51 1.84
C -1.43 2.68 0.88
C -1.93 0.23 0.27
H 4.76 -0.81 -0.27
O 4.63 -1.83 2.69
C 0.16 -1.87 -0.20
H -1.50 -0.39 -1.75
C -1.31 -2.11 -0.48
H -3.93 -0.05 -1.44
O -2.76 2.04 -1.04
C 2.05 -1.92 1.34
C -1.48 -3.20 -1.54
H 7.21 -2.26 2.76
C 7.17 -1.21 2.49
C -3.46 -1.02 -1.28

Structure: COC(=O)Nc1ccc([C@H](C)[C@@H](CO)C[C@H]2OCCC[C@H]2S)cc1